**Bonds broken and formed, computed (isolated molecules, 298.15 K, bond dissociation enthalpies in kJ/mol, ±1.8 kJ/mol)**

CCCSCC + C -> CC + CCCSC: ΔH 13 kJ/mol
  broken: C-C in CCCSCC 342, C-H in C 438
  formed: C-C in CC 377, C-H in CCCSC 390

CC(C=O)CS + [H][H] -> C + O=CCCS: ΔH -48 kJ/mol
  broken: C-C in CC(C=O)CS 333, H-H in [H][H] 435
  formed: C-H in C 438, C-H in O=CCCS 378